Molecules relaxed and distorted, calculated positions (Å). Atoms in the order of the SMILES, hydrogens last

C=CC[C@@H](O)[C@H](O)CC#CC

21.9 kcal/mol higher:
Positions:
C1 1.063 -0.080 -3.107
C2 1.852 0.253 -2.085
C3 2.240 -0.685 -0.985
C4 1.935 -0.148 0.405
O5 2.786 0.966 0.622
C6 0.490 0.276 0.599
O7 0.433 0.798 1.920
C8 -0.495 -0.878 0.424
C9 -1.844 -0.460 0.804
C10 -2.923 -0.044 1.151
C11 -4.247 0.427 1.550
H12 0.652 -1.078 -3.199
H13 0.815 0.631 -3.882
H14 2.252 1.257 -2.020
H15 1.750 -1.651 -1.125
H16 3.317 -0.863 -1.017
H17 2.150 -0.928 1.145
H18 2.470 1.397 1.421
H19 0.179 1.300 -0.338
H20 -0.484 1.019 2.106
H21 -0.180 -1.718 1.047
H22 -0.489 -1.205 -0.617
H23 -5.010 -0.297 1.273
H24 -4.296 0.578 2.627
H25 -4.483 1.371 1.062

Relaxed:
Positions:
C1 1.063 -0.080 -3.107
C2 1.852 0.253 -2.085
C3 2.240 -0.685 -0.985
C4 1.935 -0.148 0.405
O5 2.786 0.966 0.622
C6 0.490 0.276 0.599
O7 0.433 0.798 1.920
C8 -0.495 -0.878 0.424
C9 -1.844 -0.460 0.804
C10 -2.923 -0.044 1.151
C11 -4.247 0.427 1.550
H12 0.652 -1.078 -3.199
H13 0.815 0.631 -3.882
H14 2.252 1.257 -2.020
H15 1.750 -1.651 -1.125
H16 3.317 -0.863 -1.017
H17 2.150 -0.928 1.145
H18 2.470 1.397 1.421
H19 0.250 1.064 -0.122
H20 -0.484 1.019 2.106
H21 -0.180 -1.718 1.047
H22 -0.489 -1.205 -0.617
H23 -5.010 -0.297 1.273
H24 -4.296 0.578 2.627
H25 -4.483 1.371 1.062

CC#CCC(=O)O/N=C/c1ccc(C#N)cc1

141.0 kcal/mol higher:
Positions:
C1 3.031 -4.823 1.049
C2 2.921 -3.386 1.568
C3 3.220 -2.164 1.915
C4 3.116 -0.878 2.230
C5 1.715 -0.209 2.122
O6 1.061 0.155 3.119
O7 1.486 0.082 1.008
N8 0.173 0.646 0.672
C9 0.094 0.798 -0.534
C10 -1.192 1.434 -0.958
C11 -2.254 1.721 -0.186
C12 -3.379 2.264 -0.586
C13 -3.515 2.517 -1.939
C14 -4.748 2.932 -2.596
N15 -5.707 3.606 -2.808
C16 -2.485 2.100 -2.957
C17 -1.393 1.406 -2.190
H18 3.850 -5.113 0.678
H19 2.656 -5.522 1.855
H20 2.205 -4.915 0.293
H21 3.921 -0.404 1.789
H22 3.465 -0.882 3.336
H23 0.825 0.485 -1.297
H24 -2.018 1.527 0.955
H25 -4.088 2.566 0.151
H26 -2.641 2.389 -3.892
H27 -0.576 1.244 -3.073

Relaxed:
Positions:
C1 2.975 -4.788 1.065
C2 3.048 -3.400 1.507
C3 3.107 -2.254 1.876
C4 3.160 -0.869 2.340
C5 1.807 -0.195 2.238
O6 1.106 0.115 3.149
O7 1.521 0.009 0.913
N8 0.256 0.592 0.723
C9 0.070 0.775 -0.527
C10 -1.182 1.374 -0.994
C11 -2.197 1.738 -0.102
C12 -3.365 2.305 -0.577
C13 -3.531 2.512 -1.951
C14 -4.745 3.099 -2.441
N15 -5.726 3.572 -2.836
C16 -2.526 2.151 -2.846
C17 -1.356 1.582 -2.362
H18 3.934 -5.119 0.674
H19 2.702 -5.440 1.893
H20 2.228 -4.902 0.282
H21 3.878 -0.303 1.747
H22 3.456 -0.824 3.385
H23 0.825 0.495 -1.256
H24 -2.055 1.573 0.955
H25 -4.154 2.588 0.104
H26 -2.663 2.316 -3.904
H27 -0.571 1.301 -3.051